Geometry (calculated, isolated molecules, Å, at the energy minimum)

**CS(=O)(=O)CNc1cccc(Cc2cnc(NO)cn2)c1, C13H16N4O3S**

Rotational constants (GHz): 0.367, 0.293, 0.188

37
CS(=O)(=O)CNc1cccc(Cc2cnc(NO)cn2)c1
H 3.246 2.062 -0.502
C 1.776 -1.329 1.493
C -3.051 -1.395 0.030
C -3.014 -1.749 1.378
C -0.779 0.263 -2.235
H -1.540 -1.638 -2.797
O 2.865 1.026 1.090
C -1.069 1.592 -1.945
O 1.998 0.495 3.360
H 2.683 -1.717 1.955
N 0.490 -0.112 -2.463
N -0.122 2.516 -1.770
S 1.856 0.428 1.933
H 0.409 2.198 1.775
H 1.831 3.794 -1.078
H -2.797 -0.454 -2.417
C -1.814 -0.824 -2.125
H 0.557 -2.060 2.973
O 3.373 2.533 -1.344
C -1.807 -1.968 2.028
H -1.789 -2.193 3.086
C -0.658 -1.596 -0.048
H 0.119 1.036 0.447
H -3.994 -1.173 -0.450
N 2.123 3.055 -1.703
H 2.463 0.510 -2.523
H -0.487 0.684 2.095
H -2.093 1.918 -1.813
C -0.609 -1.870 1.314
H 0.248 -1.538 -0.632
H 1.882 -1.395 0.415
C 1.136 2.112 -1.924
C -1.863 -1.313 -0.689
H -3.935 -1.819 1.939
N 0.624 -2.027 1.968
C 0.302 1.147 1.511
C 1.441 0.803 -2.330

**C=CS(=O)(=O)CCC#N, C5H7NO2S**

Rotational constants (GHz): 3.197, 0.729, 0.687

16
C=CS(=O)(=O)CCC#N
O -1.991 -0.636 0.424
H 0.668 -3.091 -2.370
H -0.431 2.387 0.286
H 0.117 -1.379 -2.846
N 1.603 2.910 2.636
H -1.088 1.561 1.696
C -0.115 -1.900 -0.831
C 0.804 2.406 1.970
C -0.179 1.736 1.122
O -0.998 0.424 -1.598
C 0.249 -2.137 -2.087
H 0.607 -0.269 1.428
H 1.266 0.557 -0.007
S -0.857 -0.367 -0.410
C 0.380 0.410 0.608
H -0.035 -2.611 -0.021

**C=CNC(=O)c1onc(N(O)C#N)c1C#N, C8H5N5O3**

Rotational constants (GHz): 1.127, 0.290, 0.233

21
C=CNC(=O)c1onc(N(O)C#N)c1C#N
C -2.607 -3.659 1.546
H -3.190 -2.445 -0.100
N 1.881 0.674 0.885
N 2.540 2.406 -0.581
O -2.036 -0.546 -1.131
H -0.659 -1.902 1.370
C 3.662 2.599 0.155
H 1.957 3.718 -1.815
N -1.379 -1.790 0.675
H -3.475 -4.296 1.499
C -0.028 0.032 -0.081
N -0.411 2.199 -2.977
O 1.876 3.625 -0.857
C -0.087 1.664 -2.003
N 4.659 2.764 0.720
C -1.253 -0.795 -0.238
H -1.872 -3.856 2.313
C 1.643 1.424 -0.156
O 0.819 -0.227 0.924
C 0.433 1.074 -0.824
C -2.472 -2.663 0.674

**NC(=O)[C@]12CCCCC[C@]1(C(F)(F)F)[C@H]2C(=O)Nc1ccccc1, C17H19F3N2O2**

Rotational constants (GHz): 0.510, 0.149, 0.135

43
NC(=O)[C@]12CCCCC[C@]1(C(F)(F)F)[C@H]2C(=O)Nc1ccccc1
C 0.302 -2.977 2.594
C 0.933 4.050 -3.783
C -0.715 -1.945 3.139
F 1.329 0.921 0.759
H 1.095 1.931 -3.429
C -0.839 4.081 -1.660
H 1.627 4.031 -4.612
O 0.862 0.156 -2.104
C 0.353 5.250 -3.393
H -1.303 1.867 -0.613
H -0.201 -1.315 3.862
H -2.295 -1.615 1.678
H -1.706 -0.782 -0.794
H -0.216 -3.730 2.003
C -1.492 -1.052 2.140
C -0.863 -2.900 -0.101
H -0.789 -4.785 -0.804
H 2.074 -1.757 2.479
C 1.592 -2.515 1.863
C 1.473 -1.969 0.403
C -0.544 -0.581 1.058
C -0.538 5.259 -2.325
H -0.998 6.183 -2.006
H 0.770 -4.058 -0.654
C -0.046 0.488 -1.369
H 1.884 -2.668 -0.324
N -0.624 1.723 -1.342
H -1.528 4.090 -0.824
H 0.591 6.166 -3.913
O -2.082 -2.875 -0.063
C 0.640 2.858 -3.127
H -1.455 -2.510 3.708
H 2.271 -3.369 1.857
C -0.254 2.876 -2.056
N -0.213 -4.030 -0.480
H -1.935 -0.210 2.675
F -0.441 1.627 1.750
H 0.655 -3.514 3.477
C 0.014 -1.678 0.154
C -0.719 -0.498 -0.447
F 0.912 0.308 2.763
H 2.073 -1.074 0.284
C 0.344 0.541 1.577

**NC(=O)[C@]12CCCCC[C@@]1(C(F)(F)F)[C@H]2C(=O)Nc1ccccc1, C17H19F3N2O2**

Rotational constants (GHz): 0.417, 0.136, 0.129

43
NC(=O)[C@]12CCCCC[C@@]1(C(F)(F)F)[C@H]2C(=O)Nc1ccccc1
C -0.333 -1.422 -1.908
O -2.226 2.358 -2.613
H 1.928 -0.582 -3.308
F -2.979 -1.769 -0.794
C -0.711 1.081 -1.274
C -0.105 -1.259 -3.415
C 0.162 -0.577 4.557
H -0.210 1.535 -3.846
H 1.521 1.807 -3.783
H 2.578 -0.972 2.211
H -2.300 3.962 -0.710
H 0.177 -2.235 -3.814
C -1.674 2.218 -1.541
H 1.421 0.818 -1.374
H -0.983 0.025 2.441
C 0.876 -0.949 5.685
C -2.676 -0.620 -1.424
H 0.627 -1.440 -1.394
O 1.404 -0.412 0.450
C 0.771 -0.583 3.299
H 0.390 -0.939 6.650
H -1.035 -0.977 -3.909
C -1.198 -0.334 -1.296
C 0.716 1.187 -3.384
H 3.844 -1.635 4.221
H 0.862 2.454 -1.641
N -0.029 -0.189 2.210
H 1.152 -0.304 -4.855
H 2.768 -1.625 6.449
F -3.066 -0.758 -2.689
H -0.875 -0.280 4.648
C 0.300 -0.129 0.882
H -1.725 0.609 0.607
H -0.812 -2.380 -1.704
N -1.813 3.105 -0.518
H -1.221 3.054 0.288
C 0.991 -0.262 -3.776
C 2.810 -1.337 4.321
C -0.849 0.325 0.039
C 2.107 -0.966 3.178
C 0.653 1.406 -1.872
C 2.209 -1.333 5.573
F -3.447 0.325 -0.869

**NC(=O)[C@]12CCCCC[C@@]1(C(F)(F)F)[C@@H]2C(=O)Nc1ccccc1, C17H19F3N2O2**

Rotational constants (GHz): 0.498, 0.153, 0.140

43
NC(=O)[C@]12CCCCC[C@@]1(C(F)(F)F)[C@@H]2C(=O)Nc1ccccc1
C -1.805 -3.509 1.519
N 2.699 -0.581 0.206
H 3.274 2.986 -3.108
F 0.589 0.577 1.920
N -1.506 -1.333 0.597
C 1.079 0.375 -2.421
F 2.041 2.089 1.426
H 0.273 0.889 -2.948
H -4.762 -2.334 3.686
C -0.692 0.628 -0.567
H 0.173 3.709 -0.292
H 1.084 -0.651 -2.795
H 2.957 0.360 0.443
C 0.414 1.599 -0.216
C -3.290 -1.749 2.254
H 1.982 4.344 -1.616
C -2.218 -2.175 1.469
H -0.161 2.910 -1.801
C 2.404 1.064 -2.744
H 3.173 0.747 -2.035
C 0.530 2.922 -0.957
C 1.934 3.265 -1.464
H -2.126 -5.441 2.374
O -2.404 0.726 1.051
C -1.607 0.010 0.471
H -1.289 0.965 -1.407
H -0.968 -3.827 0.910
H -0.738 -1.767 0.096
C 2.313 2.587 -2.778
C 0.731 0.300 -0.935
H 2.676 3.034 -0.697
C 1.480 -0.854 -0.303
H -3.603 -0.720 2.218
H 1.582 2.874 -3.541
O 1.053 -1.998 -0.382
H -4.035 -4.697 3.777
C -2.456 -4.412 2.345
C -3.932 -2.668 3.078
H 3.182 -1.337 0.658
F 0.011 2.647 1.851
C 0.747 1.721 1.248
C -3.526 -3.996 3.131
H 2.738 0.721 -3.724